# Calculated conformers of CCNS(=O)(=O)[C@@H]1CCCSC[C@@]1(C(=O)CC)C(F)F (isolated molecules, atoms numbered as in the SMILES, hydrogens last, from a machine-learned potential, ±0.1 kcal/mol)

conformer,shape,relative energy (kcal/mol)
1,C1-C2-N3-S4 171°; C2-N3-S4-O5 -48°; N3-S4-C7-C8 -133°; C12-C13-C14-O15 -168°; C13-C14-C16-C17 -178°; hydrogen bond N3-H···O15 2.03 Å,0.00
2,C1-C2-N3-S4 -73°; C2-N3-S4-O5 -14°; N3-S4-C7-C8 -171°; C12-C13-C14-O15 -42°; C13-C14-C16-C17 164°,1.18
3,C1-C2-N3-S4 -73°; C2-N3-S4-O5 104°; N3-S4-C7-C8 41°; C12-C13-C14-O15 -66°; C13-C14-C16-C17 172°; hydrogen bond N3-H···O15 2.12 Å,1.63
4,C1-C2-N3-S4 -176°; C2-N3-S4-O5 6°; N3-S4-C7-C8 -60°; C12-C13-C14-O15 124°; C13-C14-C16-C17 -164°,3.19
5,C1-C2-N3-S4 169°; C2-N3-S4-O5 -18°; N3-S4-C7-C8 61°; C12-C13-C14-O15 149°; C13-C14-C16-C17 97°; hydrogen bond N3-H···O15 2.23 Å,3.74